Geometry, computed (gas phase, Å, at the energy minimum):

CN(C)[C@@H]1CC[C@@H]2N[C@H]3CCCO[C@H]3[C@@]2(S)N(P(C)C)C1, C15H30N3OPS:

Rotational constants (GHz): 0.364, 0.213, 0.186

51
C15H30N3OPS
H 1.1262 -2.9266 -1.6731
C -0.4064 -0.8099 -0.8699
H -0.8395 -3.7841 -1.2832
C 1.5079 1.4367 0.2530
H 2.5275 4.6328 -0.0879
H -0.2461 -5.0396 0.6612
H -2.2010 -4.6439 2.1671
H -1.5555 2.7342 1.1542
H -2.4057 1.8799 -2.5718
H -1.8060 -0.8186 -2.7871
H 1.1262 0.9775 1.1674
C 2.4324 3.6048 -0.4367
H 3.4200 3.2843 -0.7980
O -1.5281 -1.6149 1.0771
H 2.4468 2.1810 2.5727
C -2.5758 2.2824 -1.5734
C 0.3054 1.5265 -0.6967
H -3.4468 -2.3208 1.3342
H -2.6838 -4.3755 0.5033
H -3.6109 2.6233 -1.5189
H -1.9241 3.1429 -1.4203
H 0.9897 -1.2214 0.6661
S -0.4786 -0.9855 -2.7406
C 2.8507 2.7827 1.7595
N -0.7122 0.5142 -0.4325
C 2.2034 -0.6962 -1.0306
H 2.9838 3.8026 2.1201
N 0.9203 -2.7865 -0.6910
H 2.0070 -0.4688 -2.0810
H -2.1691 1.3235 2.0428
H 3.2775 1.1589 -0.9602
C -2.3382 1.9740 1.1866
C -0.5942 -4.0236 0.8412
H -3.3041 2.4672 1.3034
H 0.6151 1.4806 -1.7487
H 0.0532 -3.5852 1.6016
H 1.7424 3.5982 -1.2786
C 0.9773 -1.3517 -0.4205
H -2.2769 -1.9622 -0.8066
C -2.0446 -3.9976 1.3045
C 2.6545 0.5658 -0.2884
H -0.1438 2.5026 -0.5314
H 3.2901 0.2758 0.5501
P -2.3701 0.9463 -0.3253
H 3.8426 2.3891 1.4944
C -1.3144 -1.9039 -0.2914
N 1.9169 2.7905 0.6497
H -2.3564 -2.3818 2.7297
H 3.0140 -1.4263 -1.0163
C -0.4719 -3.2012 -0.4373
C -2.4265 -2.5526 1.6574

O=C(N[C@@H]1C[C@@H]2CCCC[C@@H]2N1)[C@@H]1CCc2oncc2C1, C16H23N3O2:

Rotational constants (GHz): 0.843, 0.120, 0.114

44
C16H23N3O2
H -1.4547 -1.1624 1.5480
H -2.5749 -0.7365 2.8263
H -0.3452 -4.4203 2.9815
C -1.6548 -2.6980 3.0338
C 0.2705 3.5813 -5.1626
H 2.3735 -0.7167 1.6946
C -0.4685 1.5939 -4.7012
C -0.5143 -0.4684 3.3470
N -0.3183 0.8541 2.7282
H 1.0661 -0.1440 -3.1258
O 2.0731 0.9058 -0.7058
H -0.6553 -0.5223 -4.7918
H -0.3394 -0.7092 -2.2340
H -0.9192 1.6968 -1.7454
O -0.8487 1.9145 -5.9476
H -0.8475 1.2631 0.4218
H 0.8643 -1.3326 1.0420
N 0.1179 0.9831 0.4093
C 0.1045 1.3951 -1.9888
C 0.7251 0.7200 1.7068
H 1.7798 -3.1056 3.1646
C 0.8477 -1.1631 3.2137
C 0.0460 0.1140 -2.8367
H -1.8491 -2.7789 4.1082
N -0.3697 3.1963 -6.2369
C 0.8188 -2.6713 3.4470
C -1.6230 -1.2299 2.6268
H -1.8831 0.2803 -3.8261
H 0.6451 3.4776 -2.2254
H -0.1558 -3.3221 1.6301
H 0.7293 4.5568 -5.1615
H -2.4727 -3.2100 2.5258
C 1.2946 -0.7062 1.8239
C 0.8636 1.0908 -0.7112
H -0.0220 1.5203 3.4257
C 0.2434 2.5978 -4.1373
H 0.6969 -2.8540 4.5186
H 1.5147 1.4566 1.8612
C 0.7951 2.5331 -2.7510
C -0.8220 0.2918 -4.0864
H -0.7971 -0.3359 4.3933
H 1.8682 2.3367 -2.7606
H 1.5195 -0.7079 3.9480
C -0.3227 -3.3643 2.7098

O=C(N[C@@H]1C[C@@H]2CCCC[C@H]2N1)[C@@H]1CCc2oncc2C1, C16H23N3O2:

Rotational constants (GHz): 1.068, 0.102, 0.101

44
C16H23N3O2
H -4.0133 -1.4343 -0.0756
C 4.9127 1.4418 1.3900
H 0.0000 -0.7696 2.2500
C -3.4268 -1.9499 -0.8377
H 4.9635 1.6810 0.3239
N 1.8686 -0.8739 1.2547
H 0.4395 1.6489 0.5383
C 2.7398 2.7239 1.7321
C -5.2347 -3.1228 -2.4334
C 2.7467 0.2953 1.1322
H -3.4037 0.6798 -1.4942
H 4.7440 3.5221 1.9332
C 0.5011 -0.3478 1.3780
N -5.6586 -2.9515 -3.6595
C -2.6365 0.1313 -2.0427
C -2.2162 -1.0738 -1.1868
H -3.0919 -2.8932 -0.4035
C 4.1840 0.1039 1.5545
H 5.9415 1.3517 1.7396
H 2.1553 1.1084 2.9991
H -3.6953 0.5283 -3.8976
C -4.0987 -1.4385 -3.1966
H 4.6693 -0.6736 0.9628
H 2.6601 3.0105 0.6786
H -1.7887 0.8042 -2.1753
H 0.2598 -1.3478 -0.4528
O -4.9309 -1.8663 -4.1586
H -5.6652 -3.9198 -1.8489
C -1.5671 -0.5633 0.0851
C -4.2307 -2.1836 -2.0741
H 4.2138 -0.2112 2.6031
C 2.0585 1.3855 1.9407
O -2.2085 0.0241 0.9458
C 0.6111 1.1899 1.5143
N -0.2356 -0.7576 0.1925
H 2.1094 -1.3811 2.0963
H -2.3612 -0.6001 -4.0718
C -3.1766 -0.2974 -3.4106
C 4.2139 2.5884 2.1253
H 4.2734 2.4087 3.2028
H 2.7380 0.6049 0.0789
H 2.2598 3.5106 2.3161
H -1.4954 -1.6704 -1.7548
H -0.1281 1.5842 2.2065

O=C(N[C@@H]1C[C@@H]2CCCC[C@H]2N1)[C@H]1CCc2oncc2C1, C16H23N3O2:

Rotational constants (GHz): 0.908, 0.105, 0.103

44
C16H23N3O2
H -1.2245 1.0136 0.8100
C -3.0496 -0.1400 0.7734
H -1.5637 -0.2794 -1.8617
N 0.1801 -0.3695 -0.7426
C -3.3542 -2.5523 1.3986
H 2.7466 1.7124 0.6169
O 6.4095 1.2758 -1.6017
N -1.6942 -1.7370 -0.3317
H -2.7990 0.4899 2.8059
H -1.6019 -1.3877 1.7149
H -2.3531 -2.1392 -0.9859
H -4.7322 -2.8074 3.0466
H -2.8637 -3.5184 1.5232
H -4.9834 -0.3949 3.5978
H 2.6670 -0.3597 -0.6255
H 4.6621 -0.8664 -2.3637
C 2.3939 0.5476 -1.1736
H 2.7196 1.3748 -3.1215
C 2.9403 0.4392 -2.6055
H -4.1105 1.3173 1.9774
H -3.8812 -0.2835 0.0701
C 5.0825 1.0774 -1.6332
O 0.3363 1.6684 -1.6881
H 2.4209 -0.3564 -3.1410
H 4.8607 0.3460 -3.6183
H -3.2011 -2.0791 3.4875
H -4.1346 -2.6727 0.6394
C 4.4494 0.1733 -2.6238
C -1.2722 -0.4161 -0.8199
C -1.9489 0.6494 0.0790
H 5.5207 3.1418 0.8104
H -2.2957 1.5007 -0.5002
C -3.9795 -2.0896 2.7191
H 2.5102 2.6630 -0.8418
C -2.3768 -1.4943 0.9442
C -4.6023 -0.6945 2.6208
C 4.4622 1.7906 -0.6644
H -5.4630 -0.7360 1.9467
C 5.5399 2.4591 -0.0236
N 6.6960 2.1665 -0.5622
H 0.6352 -1.2230 -0.4696
C 2.9853 1.7635 -0.4467
C 0.8837 0.6758 -1.2272
C -3.6165 0.3512 2.0912

CC(=O)[C@@H]1NC[C@@H](C(F)F)N[C@@]2(C#N)CCCCC[C@@H]12, C14H21F2N3O:

Rotational constants (GHz): 0.437, 0.272, 0.209

41
C14H21F2N3O
C -0.5634 0.3695 -0.6985
C 0.4579 -0.4352 1.5247
H 0.5155 1.2834 -2.2922
H -0.5115 -2.5734 3.3042
C 1.8920 -0.4050 -0.5477
H 1.1612 0.3563 1.7851
H -0.4563 -1.5717 -2.5838
H 3.3039 -1.3378 -1.8673
N -2.9263 -0.7974 -0.4916
O 2.2124 -1.8670 2.2851
F -1.8494 4.1208 0.0449
C 0.4614 -0.5753 -0.0206
H -0.2184 1.7867 2.6942
H 1.9324 -2.3375 -1.4543
C -0.2951 0.5569 -2.2039
N -0.7966 -0.1205 2.1893
C -1.4918 3.4801 1.1941
C 0.0400 -2.8339 2.4019
H -0.3059 -0.5816 -4.0104
H -1.9128 1.4271 2.9986
H 0.5777 -3.7639 2.5550
H 2.0419 -0.0398 -3.4429
H -1.5799 -0.6511 1.8337
H 1.7768 -1.7363 -3.7790
H 2.5768 -0.6485 0.2642
N -0.5555 1.7116 -0.1050
C -1.1023 1.2927 2.2834
H -2.5244 1.7042 0.7138
C -1.4963 1.9845 0.9785
H -1.1881 1.0236 -2.6242
H 0.1362 -1.5934 -0.2641
C 0.0654 -0.7019 -2.9926
H -0.7476 2.3731 -0.8476
H 2.0697 0.6458 -0.7914
F -2.4072 3.8104 2.1364
C 2.2217 -1.3182 -1.7274
C 1.0224 -1.7320 2.0997
H -0.6901 -2.9482 1.5994
H -0.5198 3.8663 1.5006
C -1.8971 -0.2761 -0.5884
C 1.5704 -0.9472 -3.0538

CC(=O)[C@@H]1NC[C@@H](C(F)F)N[C@]2(C#N)CCCCC[C@H]12, C14H21F2N3O:

Rotational constants (GHz): 0.401, 0.297, 0.230

41
C14H21F2N3O
H 2.0274 1.2109 -0.0199
C -0.5439 -2.8807 2.3993
C -2.2648 0.0333 -0.8931
C 1.3766 -0.6169 -2.9072
C -0.5016 -1.5570 -1.4510
C -0.9810 -0.5296 -0.4106
H 1.9734 -1.4865 -2.6153
C -0.0974 -0.9960 -2.8159
F -1.6993 -2.7892 3.1050
H -0.5653 4.6894 0.4504
H 0.2422 -3.2176 3.0736
H 0.7139 -1.7563 1.1690
H -1.9404 -1.9371 0.6958
H 2.8663 0.7176 -2.1605
C 1.4587 0.4570 -0.5674
H 0.1031 3.6681 -0.8237
C -0.0217 0.6937 -0.2411
H 0.3339 -2.1105 -1.0167
H -0.3751 1.4224 -0.9719
H 1.8107 -0.4974 -0.1752
H -1.4949 3.2977 -0.1777
N -3.2478 0.4963 -1.2908
N 0.6474 0.6719 2.1403
H 1.3197 1.4823 -2.4486
C 0.1627 2.8137 1.1280
F -0.7377 -3.8480 1.4593
H -1.2552 1.2978 1.4211
H -0.3038 -1.7564 -3.5696
C -0.5049 3.6697 0.0825
H 0.7829 -0.8656 3.5056
H -0.7294 -0.1403 -3.0724
H 1.6270 -0.4071 -3.9486
O 0.9230 3.2896 1.9426
C -0.2099 -1.5693 1.7279
H -1.3162 -2.2738 -1.5709
C 1.7892 0.5751 -2.0543
C -0.1851 1.3304 1.1573
H -0.8832 -0.2866 3.2848
H 0.9515 1.3592 2.8178
C 0.0643 -0.4935 2.7719
N -1.3150 -1.1608 0.8702